Calculated positions (pm), relaxed positions (pm), forces (nN, ±0.014) and work on the way back, half of force times distance (zJ), distorted molecules. Atoms in the order of the SMILES, hydrogens last

# OCC[C@@H]1CC[C@@H](CO)C1

26
positions, relaxed positions, forces, work
O 88.5 320.6 -31.7 87.1 324.0 -41.5 -1.303 4.813 -8.193 49
C 152.5 221.0 -133.5 138.0 224.3 -129.4 -12.594 -3.206 4.916 96
C 189.6 108.9 -40.2 182.2 106.3 -45.5 -8.218 -6.255 -8.558 61
C 63.2 38.7 36.4 69.2 42.9 34.0 10.676 7.659 8.158 38
C 114.8 -67.1 136.9 113.5 -73.6 122.6 3.172 -4.834 -7.410 67
C -9.2 -149.8 154.6 -17.4 -145.1 153.4 -2.198 0.916 -2.372 13
C -92.5 -165.8 21.6 -89.9 -146.5 18.4 6.221 10.516 1.410 107
C -233.7 -170.6 37.1 -240.3 -157.1 32.0 -4.897 10.674 -5.191 101
O -297.7 -174.3 -99.3 -306.7 -167.0 -93.2 -0.021 0.466 -0.732 0
C -38.8 -6.3 -36.7 -43.4 -17.2 -52.9 -4.166 -12.821 -11.436 172
H 49.3 408.6 -99.3 60.8 399.9 -93.6 2.854 -6.327 5.044 58
H 218.3 269.1 -190.8 222.7 263.1 -186.4 4.568 2.464 -3.246 -4
H 57.0 171.3 -203.2 60.7 193.2 -200.3 4.309 2.817 2.475 42
H 262.1 139.0 16.1 260.9 139.8 22.4 6.969 1.916 6.039 16
H 216.9 24.8 -116.3 226.1 31.3 -112.0 0.482 1.721 2.494 13
H 21.3 113.2 107.3 26.0 119.7 98.6 0.620 0.373 -0.633 5
H 180.5 -27.4 214.4 167.6 -40.6 211.3 -1.143 -0.394 0.499 9
H 186.0 -146.1 69.4 179.4 -140.1 65.9 -1.993 3.381 2.674 12
H -0.9 -249.5 176.1 -4.4 -245.0 195.0 1.107 -3.523 3.473 23
H -78.1 -90.0 208.0 -74.8 -86.2 225.6 -1.288 -0.033 2.602 21
H -58.7 -227.9 -53.0 -55.6 -233.0 -39.0 1.483 -3.024 -1.884 -3
H -268.4 -253.2 78.3 -267.3 -247.5 86.7 -2.735 -5.932 3.280 -5
H -285.9 -71.7 84.6 -277.7 -71.1 88.9 2.604 -3.881 -0.656 8
H -296.4 -93.1 -158.9 -284.9 -88.7 -144.0 0.832 -2.119 3.323 25
H -14.4 -28.5 -154.6 -6.6 -39.5 -153.3 0.796 -0.208 3.735 7
H -112.5 52.1 -67.1 -125.5 54.1 -64.2 -6.140 4.845 0.187 45

Sum of the work: 977 zJ. Energy above the relaxed shape: 1033 zJ

# C=CN[C@@H](C(=O)O)C(=O)OC

20
positions, relaxed positions, forces, work
C 304.6 -61.4 32.1 305.5 -56.6 32.3 0.338 0.584 1.812 2
C 215.5 -55.0 133.7 216.0 -54.7 131.4 0.865 -0.185 -5.348 6
N 79.1 -47.5 116.0 77.3 -45.6 116.1 -3.127 1.462 2.209 4
C 22.9 0.2 -10.3 25.7 0.6 -9.8 0.819 -0.719 1.559 1
C 14.7 -113.5 -113.4 13.9 -114.4 -111.7 -1.201 -1.955 4.667 5
O 14.1 -99.0 -228.9 14.1 -97.2 -230.0 0.306 0.854 -4.187 3
O -2.2 -235.8 -55.6 1.8 -234.7 -54.9 0.563 0.960 1.041 2
C -113.4 64.4 16.9 -111.0 63.1 15.5 1.288 -1.247 -1.397 3
O -160.1 74.1 127.1 -158.4 75.0 125.6 -0.458 0.457 -0.097 0
O -167.6 102.2 -99.3 -168.1 103.1 -96.9 -1.115 0.515 2.037 3
C -299.1 162.5 -78.5 -297.6 162.9 -80.5 1.982 0.653 -1.326 3
H 280.0 -48.1 -71.2 278.4 -48.4 -72.0 -0.385 -0.122 -0.575 1
H 410.4 -69.0 56.0 409.9 -68.8 56.0 -0.458 -0.139 -0.067 0
H 247.5 -66.7 230.6 247.2 -65.7 234.3 0.854 -0.288 3.390 6
H 28.8 -6.8 199.2 27.2 -5.9 194.3 0.928 -1.018 -2.313 4
H 86.6 74.0 -54.9 88.9 76.6 -56.7 0.599 1.010 -0.520 2
H 13.4 -223.5 41.6 15.4 -221.5 40.5 -0.212 -0.059 -1.413 1
H -290.0 250.0 -16.3 -290.5 250.7 -16.9 0.071 0.255 0.449 0
H -364.4 91.5 -35.4 -366.2 91.5 -35.9 -1.082 -1.062 0.614 1
H -327.9 191.7 -177.5 -329.5 189.9 -180.4 -0.575 0.045 -0.539 1

Sum of the work: 49 zJ. Energy above the relaxed shape: 49 zJ

# COCN(C=O)CC(=O)O

19
positions, relaxed positions, forces, work
C -177.1 12.8 202.7 -177.1 12.8 202.7 0.039 -0.013 0.021 0
O -102.2 -92.0 144.3 -102.2 -92.0 144.3 -0.116 -0.070 0.074 0
C 28.3 -53.5 110.8 28.3 -53.5 110.8 0.071 0.145 -0.262 0
N 32.3 40.4 1.8 32.3 40.4 1.8 -0.418 -1.482 0.412 0
C 77.0 167.9 17.9 77.0 167.9 17.9 -0.886 -9.675 11.302 0
O 85.0 243.3 -63.9 85.7 249.8 -71.0 1.281 11.441 -12.215 81
C -6.2 -4.7 -129.0 -6.2 -4.7 -129.0 0.059 0.077 0.184 0
C 103.2 -84.5 -196.1 103.2 -84.5 -196.1 -0.029 -0.029 -0.009 0
O 209.3 -112.8 -147.5 209.3 -112.8 -147.5 0.023 0.002 -0.020 0
O 65.1 -122.1 -319.4 65.1 -122.1 -319.4 -0.001 0.015 -0.030 0
H -274.8 -27.8 226.8 -274.8 -27.8 226.8 -0.009 -0.004 0.005 0
H -129.1 48.4 294.3 -129.1 48.4 294.3 -0.008 0.002 -0.027 0
H -189.1 96.8 133.9 -189.1 96.8 133.9 0.001 0.001 -0.001 0
H 80.4 -144.7 82.7 80.4 -144.7 82.7 -0.014 -0.043 0.041 0
H 78.9 -7.2 196.1 78.9 -7.2 196.1 -0.003 0.002 0.005 0
H 104.1 189.9 122.2 104.1 189.9 122.2 0.022 -0.302 0.598 0
H -95.5 -66.7 -122.5 -95.5 -66.7 -122.5 -0.017 -0.003 -0.038 0
H -28.7 81.9 -191.0 -28.7 81.9 -191.0 -0.022 -0.030 -0.027 0
H 138.5 -172.1 -357.1 138.5 -172.1 -357.1 0.027 -0.035 -0.012 0

Sum of the work: 81 zJ. Energy above the relaxed shape: 73 zJ

# CC/C=C\[C@@H](O)CN

21
positions, relaxed positions, forces, work
C 138.8 189.0 -215.5 154.3 178.7 -218.7 11.239 0.293 4.726 78
C 126.3 132.3 -66.0 116.7 137.7 -76.5 -8.381 7.487 -3.484 79
C 158.5 -5.0 -49.8 153.2 -4.9 -49.0 8.361 15.506 -3.955 -23
C 79.3 -88.2 -26.6 71.8 -103.3 -10.3 -18.062 -20.307 10.117 304
C -83.8 -89.6 25.7 -74.2 -91.9 19.6 7.433 4.062 -4.207 44
O -138.4 -205.6 -19.2 -137.3 -211.8 -21.6 2.600 -1.370 -2.813 9
C -103.0 -77.9 177.6 -98.0 -71.1 169.0 -2.463 8.832 -6.677 53
N -244.1 -83.1 204.4 -241.6 -80.8 195.2 -3.069 3.202 -2.497 11
H 116.0 120.8 -286.1 100.7 118.1 -291.5 -3.497 -2.991 -3.684 41
H 264.2 155.3 -229.0 261.0 164.6 -235.9 -4.185 2.561 0.089 18
H 135.7 297.5 -241.9 130.8 283.5 -237.1 -0.681 -1.831 0.925 17
H 8.4 147.3 -57.3 10.2 154.3 -59.9 3.420 -0.792 1.015 -1
H 164.5 203.4 5.8 169.4 202.1 -5.6 0.902 -0.048 0.083 2
H 252.0 -29.0 -68.2 257.9 -29.5 -64.3 7.411 -1.921 -1.306 20
H 112.3 -190.0 -1.9 112.0 -202.9 4.7 0.099 0.034 -1.139 -4
H -105.1 -3.5 -43.5 -117.9 -7.0 -34.4 -2.216 -0.417 2.203 25
H -212.5 -203.4 34.0 -219.4 -214.9 29.3 -5.177 -1.629 2.404 22
H -55.8 16.8 201.8 -53.0 23.7 199.9 0.081 0.571 0.715 1
H -48.4 -147.4 218.5 -48.1 -151.6 223.0 3.734 -6.693 4.010 24
H -300.1 9.2 176.6 -288.6 5.5 171.1 3.237 -4.219 1.265 23
H -258.7 -97.5 300.3 -260.0 -98.4 292.9 -0.788 -0.325 2.214 -8

Sum of the work: 733 zJ. Energy above the relaxed shape: 762 zJ